Enthalpies of isomers of C2H3FO2 (computed, isolated molecules, 298.15 K, machine-learned potential, ±0.15 kcal/mol)

isomer: ΔH relative to the lowest isomer listed (kcal/mol)
- [O-]/[O+]=C/CF: 5.3
- [O-]/[O+]=C\CF: 0.0